Calculated conformers (gas phase, atoms numbered as in the SMILES, hydrogens last, machine-learned potential, ±0.4 kJ/mol):

CC(C)c1cc2ccc(N)cc2o1

conformer: shape | ΔE (kJ/mol)
1: C1-C2-C4-C5 118°; C8-C9-N10-H24 -29° | 0.0
2: C1-C2-C4-C5 -62°; C8-C9-N10-H24 29° | 6.1

O=C[C@H](CCl)Cc1ccncc1

1: O1-C2-C3-C4 0°; C2-C3-C4-Cl5 173°; C2-C3-C6-C7 67°; C3-C6-C7-C8 -85° | 0.0
2: O1-C2-C3-C4 -19°; C2-C3-C4-Cl5 -71°; C2-C3-C6-C7 -172°; C3-C6-C7-C8 77° | 2.0
3: O1-C2-C3-C4 127°; C2-C3-C4-Cl5 -66°; C2-C3-C6-C7 -82°; C3-C6-C7-C8 91° | 5.1
4: O1-C2-C3-C4 93°; C2-C3-C4-Cl5 61°; C2-C3-C6-C7 -70°; C3-C6-C7-C8 97° | 5.5
5: O1-C2-C3-C4 146°; C2-C3-C4-Cl5 67°; C2-C3-C6-C7 76°; C3-C6-C7-C8 96° | 5.5

COCNC(=O)CN

1: C1-O2-C3-N4 -69°; O2-C3-N4-C5 101°; C3-N4-C5-O6 3°; N4-C5-C7-N8 -13°; C5-C7-N8-H17 154° | 0.0
2: C1-O2-C3-N4 -70°; O2-C3-N4-C5 102°; C3-N4-C5-O6 2°; N4-C5-C7-N8 2°; C5-C7-N8-H17 121°; hydrogen bond N4-H···N8 2.16 Å | 1.3
3: C1-O2-C3-N4 -177°; O2-C3-N4-C5 94°; C3-N4-C5-O6 9°; N4-C5-C7-N8 20°; C5-C7-N8-H17 84°; hydrogen bond N4-H···N8 2.17 Å | 7.3
4: C1-O2-C3-N4 70°; O2-C3-N4-C5 -100°; C3-N4-C5-O6 -6°; N4-C5-C7-N8 169°; C5-C7-N8-H17 -66° | 7.4
5: C1-O2-C3-N4 66°; O2-C3-N4-C5 71°; C3-N4-C5-O6 -170°; N4-C5-C7-N8 -178°; C5-C7-N8-H17 -48° | 15.7

C=C[C@H](CC(=O)O)SC#N

1: C1-C2-C3-C4 -121°; C2-C3-C4-C5 168°; C3-C4-C5-O6 -22°; C4-C5-O7-H17 178°; C2-C3-S8-C9 59° | 0.0
2: C1-C2-C3-C4 -113°; C2-C3-C4-C5 71°; C3-C4-C5-O6 28°; C4-C5-O7-H17 -177°; C2-C3-S8-C9 65° | 1.6
3: C1-C2-C3-C4 -120°; C2-C3-C4-C5 73°; C3-C4-C5-O6 24°; C4-C5-O7-H17 -177°; C2-C3-S8-C9 176° | 3.0
4: C1-C2-C3-C4 -127°; C2-C3-C4-C5 73°; C3-C4-C5-O6 26°; C4-C5-O7-H17 -177°; C2-C3-S8-C9 -61° | 4.4
5: C1-C2-C3-C4 10°; C2-C3-C4-C5 69°; C3-C4-C5-O6 32°; C4-C5-O7-H17 -177°; C2-C3-S8-C9 -169° | 4.5

COC/C=C\c1cccc(N)c1

1: C1-O2-C3-C4 179°; O2-C3-C4-C5 -97°; C4-C5-C6-C7 -142°; C9-C10-N11-H23 -28° | 0.0
2: C1-O2-C3-C4 -180°; O2-C3-C4-C5 -96°; C4-C5-C6-C7 37°; C9-C10-N11-H23 -156° | 2.1
3: C1-O2-C3-C4 -73°; O2-C3-C4-C5 139°; C4-C5-C6-C7 -142°; C9-C10-N11-H23 -157° | 2.4
4: C1-O2-C3-C4 72°; O2-C3-C4-C5 -140°; C4-C5-C6-C7 -39°; C9-C10-N11-H23 28° | 2.6
5: C1-O2-C3-C4 -178°; O2-C3-C4-C5 -147°; C4-C5-C6-C7 146°; C9-C10-N11-H23 -26° | 2.8